Conformers of N#C/C=C/C=C/B(O)O, calculated (isolated molecules, atoms numbered as in the SMILES, hydrogens last, ±0.004 eV)

conformer	shape	energy above the lowest (eV)
1	C3-C4-C5-C6 -180°; C5-C6-B7-O8 179°; C6-B7-O8-H14 0°; C6-B7-O9-H15 180°	0.000
2	C3-C4-C5-C6 180°; C5-C6-B7-O8 178°; C6-B7-O8-H14 180°; C6-B7-O9-H15 180°	0.093
3	C3-C4-C5-C6 -28°; C5-C6-B7-O8 -3°; C6-B7-O8-H14 -1°; C6-B7-O9-H15 -180°	0.165
4	C3-C4-C5-C6 -26°; C5-C6-B7-O8 2°; C6-B7-O8-H14 179°; C6-B7-O9-H15 180°	0.224

15
N#C/C=C/C=C/B(O)O conformer 1, 0.000 eV
N 0.4024 -3.7343 3.2870
C 0.5988 -2.7951 2.6371
C 0.8548 -1.6365 1.8454
C -0.0300 -1.1796 0.9412
C 0.2173 -0.0046 0.1331
C -0.6544 0.4747 -0.7737
B -0.3450 1.7438 -1.6246
O -1.2044 2.2480 -2.5591
O 0.8401 2.3817 -1.4300
H 1.7993 -1.1350 2.0061
H -0.9684 -1.7028 0.8026
H 1.1631 0.5065 0.2789
H -1.5933 -0.0600 -0.8950
H -2.0154 1.7482 -2.6456
H 0.9351 3.1450 -2.0033

15
N#C/C=C/C=C/B(O)O conformer 2, 0.093 eV
N 3.9998 2.3390 -2.0230
C 3.1269 2.0064 -1.3369
C 2.0585 1.6099 -0.4791
C 1.2314 0.5957 -0.7891
C 0.1443 0.1810 0.0716
C -0.6969 -0.8257 -0.2287
B -1.8609 -1.2526 0.7099
O -2.6767 -2.2602 0.2828
O -1.9985 -0.5972 1.9014
H 1.9419 2.1648 0.4417
H 1.3728 0.0577 -1.7187
H 0.0168 0.7234 1.0025
H -0.5500 -1.3516 -1.1667
H -3.3807 -2.5046 0.8838
H -2.7287 -0.8860 2.4485

15
N#C/C=C/C=C/B(O)O conformer 3, 0.165 eV
N -1.5839 -1.5718 -4.3090
C -1.1970 -1.0816 -3.3329
C -0.7118 -0.4638 -2.1416
C -1.0187 -0.9414 -0.9247
C -0.5284 -0.3655 0.3257
C 0.6253 0.3069 0.4739
B 1.1321 0.9139 1.8202
O 0.4398 0.8778 2.9968
O 2.3504 1.5146 1.8113
H -0.0955 0.4157 -2.2654
H -1.6831 -1.7935 -0.8558
H -1.1669 -0.5415 1.1866
H 1.2667 0.4122 -0.3956
H -0.4173 0.4580 2.9362
H 2.5885 1.8600 2.6744

15
N#C/C=C/C=C/B(O)O conformer 4, 0.224 eV
N -0.3756 -1.2515 -4.7574
C -0.2513 -1.0687 -3.6195
C -0.1006 -0.8644 -2.2154
C 0.1706 0.3471 -1.7023
C 0.3145 0.6214 -0.2748
C -0.2518 -0.0905 0.7150
B -0.0424 0.2629 2.2150
O 0.7196 1.3554 2.5198
O -0.6391 -0.5457 3.1392
H -0.2028 -1.7368 -1.5853
H 0.3120 1.1756 -2.3849
H 0.9122 1.4873 -0.0148
H -0.8929 -0.9274 0.4576
H 0.8171 1.5429 3.4533
H -0.4895 -0.3077 4.0546